**Bond dissociation enthalpy by substituent, calculated (isolated molecules, 298.15 K, machine-learned potential, ±0.5 kcal/mol)**

substituent,molecule,product,bond dissociation enthalpy (kcal/mol)
fluoromethyl,NC(=O)CC#CCF,[CH2]C(N)=O + [C]#CCF,122.9
oxiranyl,NC(=O)CC#CC1CO1,[CH2]C(N)=O + [C]#CC1CO1,123.0
allyl,C=CCC#CCC(N)=O,[C]#CCC=C + [CH2]C(N)=O,122.3
2-hydroxyethyl,NC(=O)CC#CCCO,[CH2]C(N)=O + [C]#CCCO,122.0
carboxymethyl,NC(=O)CC#CCC(=O)O,[CH2]C(N)=O + [C]#CCC(=O)O,125.6
H,C#CCC(N)=O,[C]#C + [CH2]C(N)=O,122.1
4-methylphenyl,Cc1ccc(C#CCC(N)=O)cc1,[C]#Cc1ccc(C)cc1 + [CH2]C(N)=O,119.1
cyanomethyl,N#CCC#CCC(N)=O,[C]#CCC#N + [CH2]C(N)=O,123.3
ethyl,CCC#CCC(N)=O,[C]#CCC + [CH2]C(N)=O,121.7
carbamoyl,NC(=O)C#CCC(N)=O,[C]#CC(N)=O + [CH2]C(N)=O,122.8
methylsulfinyl,CS(=O)C#CCC(N)=O,[C]#CS(C)=O + [CH2]C(N)=O,117.8
2-oxopropyl,CC(=O)CC#CCC(N)=O,[C]#CCC(C)=O + [CH2]C(N)=O,124.9

substituent,molecule,product,bond dissociation enthalpy (kcal/mol)
methoxymethyl,COCNC(=O)NCCl,COCNC(=O)[N]CCl + [H],105.5
bromo,O=C(NBr)NCCl,O=C([N]CCl)NBr + [H],107.9
benzyl,O=C(NCCl)NCc1ccccc1,O=C([N]CCl)NCc1ccccc1 + [H],104.8
2-oxopropyl,CC(=O)CNC(=O)NCCl,CC(=O)CNC(=O)[N]CCl + [H],105.9
chloromethyl,O=C(NCCl)NCCl,O=C([N]CCl)NCCl + [H],106.5
2-hydroxyethyl,O=C(NCCl)NCCO,O=C([N]CCl)NCCO + [H],105.2
aminomethyl,NCNC(=O)NCCl,NCNC(=O)[N]CCl + [H],104.6
4-fluorophenyl,O=C(NCCl)Nc1ccc(F)cc1,O=C([N]CCl)Nc1ccc(F)cc1 + [H],103.2
ethyl,CCNC(=O)NCCl,CCNC(=O)[N]CCl + [H],104.4
methylthio,CSNC(=O)NCCl,CSNC(=O)[N]CCl + [H],109.3
H,NC(=O)NCCl,NC(=O)[N]CCl + [H],106.1

substituent,molecule,product,bond dissociation enthalpy (kcal/mol)
2-thienyl,NCCC(O)c1cccs1,NC[CH]C(O)c1cccs1 + [H],101.3
methoxymethyl,COCC(O)CCN,COCC(O)[CH]CN + [H],101.2
trimethylsilyl,C[Si](C)(C)C(O)CCN,C[Si](C)(C)C(O)[CH]CN + [H],98.1
hydroxy,NCCC(O)O,NC[CH]C(O)O + [H],101.8
H,NCCCO,NC[CH]CO + [H],101.0
4-cyanophenyl,N#Cc1ccc(C(O)CCN)cc1,N#Cc1ccc(C(O)[CH]CN)cc1 + [H],101.5
ethyl,CCC(O)CCN,CCC(O)[CH]CN + [H],101.0